## Geometry and vibrations (calculated, isolated molecules, Å, at the energy minimum)

### C[C@H]1C[C@H](C[Si](C)(C)C)[C@@H]1CCCc1ccnnn1, C15H27N3Si

46
C15H27N3Si
H 6.0226 -2.3005 -0.3576
H 2.6674 0.1708 2.0065
H 0.8473 2.6567 1.3786
H -2.0525 4.1905 -0.6272
C 5.6835 -1.2837 -0.2177
C -0.5235 1.8432 -0.0509
N 6.1146 0.9270 -0.6431
H -1.3887 -1.8895 -2.7914
C 1.8840 1.1494 0.2514
H -0.2146 2.4760 -0.8899
C -1.2432 0.5816 -0.6230
H -4.0567 -1.1203 -1.5046
N 5.0286 1.2915 0.0148
H -1.5396 4.3989 1.0484
H -1.6479 -3.5868 -2.4029
C -2.1933 3.8241 0.3909
H 1.6514 0.2198 -0.2768
C 4.2325 0.3719 0.5811
H -4.4173 -1.5597 0.1652
Si -2.0795 -2.1708 -0.4178
C -1.8936 -3.5584 0.8224
C -2.5646 1.3910 -0.5416
H -4.3722 -2.8027 -1.0831
C -1.2328 -0.6463 0.2840
C -1.8879 2.3455 0.4656
H 2.2406 1.8562 -0.5008
N 6.4567 -0.3433 -0.7688
C -1.2428 -2.6482 -2.0212
H -2.3804 -4.4686 0.4689
H 0.3280 1.0200 1.7317
H 3.2580 1.8201 1.7690
C 3.0057 0.8906 1.2585
H -1.6761 -0.4044 1.2563
H -0.9276 0.3039 -1.6301
H 3.9128 -1.7368 0.9291
H -0.8436 -3.7921 1.0050
C 0.6262 1.6885 0.9187
H -3.4567 0.8592 -0.2148
H -0.1684 -2.7824 -1.8847
H -2.3466 -3.2911 1.7786
H -2.7796 1.9062 -1.4792
C -3.8986 -1.8812 -0.7394
H -2.0442 1.9785 1.4835
H -3.2238 4.0309 0.6819
H -0.1996 -0.9493 0.4955
C 4.5358 -0.9758 0.4813

Vibrational wavenumbers, cm⁻¹: 14, 15, 18, 44, 51, 67, 89, 100, 133, 139, 148, 156, 167, 184, 190, 194, 206, 221, 229, 246, 262, 278, 294, 334, 350, 358, 386, 439, 518, 554, 607, 630, 645, 674, 682, 685, 697, 706, 717, 746, 776, 802, 806, 812, 846, 852, 860, 864, 871, 878, 888, 898, 936, 947, 963, 1007, 1010, 1019, 1027, 1045, 1060, 1090, 1105, 1108, 1124, 1149, 1153, 1165, 1178, 1216, 1220, 1247, 1253, 1266, 1270, 1282, 1287, 1287, 1289, 1295, 1302, 1330, 1337, 1352, 1368, 1381, 1393, 1411, 1420, 1430, 1448, 1458, 1460, 1461, 1472, 1472, 1478, 1486, 1490, 1493, 1502, 1503, 1509, 1581, 1618, 2992, 3013, 3014, 3024, 3024, 3024, 3024, 3025, 3034, 3039, 3045, 3047, 3051, 3058, 3076, 3099, 3101, 3104, 3105, 3106, 3107, 3108, 3109, 3112, 3115, 3190, 3205
Zero-point energy: 1043.3 kJ/mol
Entropy at 298.15 K (vibrations below 60 cm^-1 counted as 60): 660.8 J/(mol K)
Rotational constants (GHz): 0.427, 0.154, 0.122

### C[C@H]1C[C@@H](C[Si](C)(C)C)[C@H]1CCCc1ccnnn1, C15H27N3Si

46
C15H27N3Si
C -1.3291 0.4324 -1.1949
C 0.9828 -1.6649 1.2157
H -1.2081 -3.9909 -1.3901
H 0.7164 -1.9749 2.2299
H 1.2057 2.3722 1.2166
H 4.7991 0.6122 2.6556
H 4.0957 2.1444 3.1704
N -3.8228 3.6671 -2.8468
C -2.3282 1.9051 -2.9421
H -4.9995 1.4695 -4.9181
H 1.4251 -2.7385 -0.6336
H 0.5864 0.6655 -0.2833
C -0.0467 -0.1570 -0.6223
C 0.8766 -2.9001 0.2970
C -0.3057 -1.1092 0.5347
H 1.0106 -0.5654 4.3002
H -1.0309 -0.6545 1.2140
H -0.5651 0.7441 -3.1879
H 1.1503 -3.8716 0.7061
Si 2.3206 0.5480 2.5013
H 1.0360 2.6058 2.9525
H 2.5064 -0.4752 0.2493
H -2.0192 -0.3640 -1.4804
C 2.2684 -0.8535 1.2484
H 0.0210 1.4293 2.1230
C -3.1349 1.2399 -3.8523
N -4.6289 3.0835 -3.7141
H 3.0943 -1.5257 1.5116
H -0.7779 -2.4143 -2.0386
C -4.2955 1.8881 -4.2128
C 4.0137 1.3380 2.4400
H 4.2135 1.7623 1.4546
H -2.3295 -2.6436 -1.2232
C -0.6202 -2.5801 0.1158
C 2.0200 -0.1617 4.2061
C -1.2742 -2.9174 -1.2076
H -0.3991 2.1450 -2.1208
H -1.8322 1.0239 -0.4260
N -2.6914 3.1017 -2.4592
H -2.8650 0.2744 -4.2556
H 2.7228 -0.9658 4.4300
H 0.5126 -0.6634 -1.4153
H 2.1395 0.6072 4.9710
H -1.1800 -3.0488 0.9275
C 1.0250 1.8549 2.1601
C -1.0588 1.3262 -2.4067

Vibrational wavenumbers, cm⁻¹: 13, 18, 21, 43, 52, 68, 81, 108, 124, 150, 158, 172, 173, 186, 199, 205, 217, 230, 258, 264, 270, 302, 325, 337, 347, 355, 368, 494, 504, 545, 600, 616, 632, 674, 679, 684, 696, 703, 711, 738, 770, 776, 809, 813, 830, 852, 859, 863, 871, 883, 890, 905, 947, 958, 967, 1004, 1007, 1018, 1042, 1052, 1061, 1076, 1082, 1099, 1120, 1139, 1162, 1171, 1185, 1209, 1222, 1249, 1250, 1263, 1271, 1277, 1287, 1288, 1294, 1295, 1310, 1334, 1339, 1351, 1370, 1386, 1399, 1408, 1418, 1434, 1450, 1459, 1459, 1461, 1472, 1473, 1476, 1485, 1492, 1497, 1501, 1509, 1514, 1580, 1618, 3000, 3019, 3024, 3024, 3025, 3026, 3027, 3034, 3038, 3041, 3046, 3050, 3054, 3067, 3085, 3099, 3102, 3104, 3106, 3107, 3107, 3108, 3110, 3110, 3110, 3190, 3206
Zero-point energy: 1044.6 kJ/mol
Entropy at 298.15 K (vibrations below 60 cm^-1 counted as 60): 654.6 J/(mol K)
Rotational constants (GHz): 0.534, 0.141, 0.119

### OCc1cc(Cl)c2[nH]cnc2c1, C8H7ClN2O

19
C8H7ClN2O
C 1.1424 0.0612 1.1280
C -1.5578 -2.2766 -0.1203
N 0.2810 2.1351 -1.6864
C -0.7237 -0.0753 -0.9955
C 0.2839 -1.0108 1.0144
C -0.6462 -1.0808 -0.0460
H 2.4911 2.5914 0.5819
N 1.7541 2.2416 -0.0027
C 1.0664 1.0685 0.1721
O -2.2920 -2.4821 1.0784
H -2.2258 -2.1713 -0.9789
H -2.7705 -1.6728 1.2697
C 0.1486 1.0115 -0.8849
Cl 2.3025 0.1825 2.4041
C 1.2368 2.8263 -1.1277
H 1.6095 3.7700 -1.4889
H -0.9788 -3.1887 -0.2581
H 0.3160 -1.8046 1.7471
H -1.4375 -0.1250 -1.8062

Vibrational wavenumbers, cm⁻¹: 39, 108, 155, 182, 216, 241, 282, 339, 375, 422, 470, 474, 527, 556, 626, 656, 688, 772, 821, 876, 882, 904, 912, 953, 985, 997, 1070, 1101, 1142, 1203, 1230, 1240, 1309, 1329, 1354, 1389, 1421, 1425, 1452, 1516, 1529, 1530, 1626, 1678, 3030, 3095, 3196, 3203, 3256, 3672, 3834
Zero-point energy: 372.6 kJ/mol
Entropy at 298.15 K (vibrations below 60 cm^-1 counted as 60): 416.0 J/(mol K)
Rotational constants (GHz): 1.106, 0.680, 0.432

### COc1ccc(C[C@H](O)C=O)cc1, C10H12O3

25
C10H12O3
H -0.3748 -2.9725 -0.5593
H 1.3481 1.5947 0.1504
H -2.0719 3.0971 -1.6266
C -0.5963 1.5437 -1.7517
C 0.9667 0.5965 -0.0137
C -0.4988 -0.9062 -1.1564
O -0.9712 3.0592 0.1040
C 2.3807 -2.6408 2.2252
C -1.6002 2.3771 -0.9440
H 3.3042 -2.2508 1.7938
H -1.4256 2.7873 0.9127
H -1.2627 -1.0944 -1.9009
H 0.1901 2.2241 -2.0776
C -0.0222 0.3947 -0.9701
H 2.5694 -3.6153 2.6624
H -1.0956 1.1717 -2.6491
H 2.2387 -0.2617 1.4772
O 1.3963 -2.8435 1.2309
C 1.4713 -0.4583 0.7451
H 2.0255 -1.9574 2.9983
H -3.2547 0.8930 -1.1433
O -2.9814 1.4711 0.7675
C -0.0087 -1.9666 -0.4135
C 0.9789 -1.7452 0.5463
C -2.7056 1.5027 -0.4077

Vibrational wavenumbers, cm⁻¹: 33, 47, 78, 100, 125, 187, 222, 261, 290, 314, 347, 379, 410, 425, 438, 512, 523, 620, 646, 697, 731, 771, 828, 830, 844, 849, 896, 953, 975, 1005, 1032, 1039, 1083, 1118, 1142, 1183, 1198, 1212, 1218, 1238, 1271, 1291, 1322, 1336, 1352, 1372, 1398, 1447, 1456, 1480, 1482, 1507, 1518, 1556, 1629, 1665, 1776, 2966, 2985, 3022, 3046, 3090, 3100, 3158, 3166, 3194, 3206, 3221, 3721
Zero-point energy: 535.5 kJ/mol
Entropy at 298.15 K (vibrations below 60 cm^-1 counted as 60): 462.6 J/(mol K)
Rotational constants (GHz): 1.651, 0.415, 0.410